## Bond dissociation enthalpies (computed, gas phase, 298.15 K, machine-learned potential, ±0.4 kcal/mol)

### C=CC(C#N)CBr

bond: radicals formed, bond dissociation enthalpy (kcal/mol)
C-H: [CH]=CC(C#N)CBr + [H] (hydrogen atom), 112.3
C-H: C=[C]C(C#N)CBr + [H] (hydrogen atom), 110.4
C-C: C=C[CH]CBr + [C]#N, 101.7
C-H: C=CC(C#N)[CH]Br + [H] (hydrogen atom), 99.8
C-C: [CH]=C (vinyl radical) + N#C[CH]CBr, 91.4
C-H: C=C[C](C#N)CBr + [H] (hydrogen atom), 79.1
C-Br: [CH2]C(C#N)C=C + [Br] (bromine atom), 70.8
C-C: C=C[CH]C#N + [CH2]Br, 68.5

### C=CC(C#N)CCN

C-H: [CH]=CC(C#N)CCN + [H] (hydrogen atom), 112.3
C-H: C=[C]C(C#N)CCN + [H] (hydrogen atom), 110.0
C-C: C=C[CH]CCN + [C]#N, 106.7
C-H: C=CC(C#N)[CH]CN + [H] (hydrogen atom), 102.2
N-H: C=CC(C#N)CC[NH] + [H] (hydrogen atom), 100.3
C-C: [CH]=C (vinyl radical) + N#C[CH]CCN, 93.4
C-H: C=CC(C#N)C[CH]N + [H] (hydrogen atom), 92.4
C-N: [CH2]CC(C#N)C=C + [NH2] (amino radical), 86.9
C-C: [CH2]C(C#N)C=C + [CH2]N, 85.5
C-H: C=C[C](C#N)CCN + [H] (hydrogen atom), 79.8
C-C: C=C[CH]C#N + [CH2]CN, 71.9

### C=CC(C)C#N

C-H: [CH]=CC(C)C#N + [H] (hydrogen atom), 112.2
C-H: C=[C]C(C)C#N + [H] (hydrogen atom), 109.8
C-C: C=C[CH]C + [C]#N, 104.3
C-H: [CH2]C(C#N)C=C + [H] (hydrogen atom), 103.6
C-C: [CH]=C (vinyl radical) + C[CH]C#N, 91.5
C-H: C=C[C](C)C#N + [H] (hydrogen atom), 79.3
C-C: C=C[CH]C#N + [CH3] (methyl radical), 70.8